# Calculated conformers (isolated molecules, atoms numbered as in the SMILES, hydrogens last, ±0.4 kJ/mol)

## NCNC(=O)OCC1CC1

conformer	shape	relative energy (kJ/mol)
1	H11-N1-C2-N3 62°; N1-C2-N3-C4 -67°; C2-N3-C4-O5 -7°; N3-C4-O6-C7 -177°; C4-O6-C7-C8 94°	0.0
2	H11-N1-C2-N3 61°; N1-C2-N3-C4 -67°; C2-N3-C4-O5 -8°; N3-C4-O6-C7 178°; C4-O6-C7-C8 -78°	0.8
3	H11-N1-C2-N3 -62°; N1-C2-N3-C4 66°; C2-N3-C4-O5 9°; N3-C4-O6-C7 -179°; C4-O6-C7-C8 179°	2.2
4	H11-N1-C2-N3 168°; N1-C2-N3-C4 74°; C2-N3-C4-O5 13°; N3-C4-O6-C7 178°; C4-O6-C7-C8 -93°	5.2
5	H11-N1-C2-N3 -76°; N1-C2-N3-C4 73°; C2-N3-C4-O5 14°; N3-C4-O6-C7 180°; C4-O6-C7-C8 -79°	6.0

## OB(O)[C@H]1[C@@H]2[C@H](F)[C@H]12

conformer	shape	relative energy (kJ/mol)
1	H9-O1-B2-O3 180°; O1-B2-O3-H10 0°; O1-B2-C4-C5 145°	0.0
2	H9-O1-B2-O3 -180°; O1-B2-O3-H10 0°; O1-B2-C4-C5 -34°	5.0
3	H9-O1-B2-O3 -180°; O1-B2-O3-H10 -180°; O1-B2-C4-C5 -35°	11.5

## C=CC[C@H](O)N(C)C

conformer	shape	relative energy (kJ/mol)
1	C1-C2-C3-C4 111°; C2-C3-C4-O5 -65°; C3-C4-O5-H15 43°; C3-C4-N6-C7 62°	0.0
2	C1-C2-C3-C4 -107°; C2-C3-C4-O5 66°; C3-C4-O5-H15 -56°; C3-C4-N6-C7 -56°	0.2
3	C1-C2-C3-C4 -118°; C2-C3-C4-O5 -67°; C3-C4-O5-H15 -174°; C3-C4-N6-C7 -78°	0.2
4	C1-C2-C3-C4 -118°; C2-C3-C4-O5 -67°; C3-C4-O5-H15 162°; C3-C4-N6-C7 62°	2.0
5	C1-C2-C3-C4 -127°; C2-C3-C4-O5 -173°; C3-C4-O5-H15 -168°; C3-C4-N6-C7 -85°	4.2

## CC(=O)/C=C/C=C\C=C/C(=O)O

conformer	shape	relative energy (kJ/mol)
1	C1-C2-C4-C5 179°; C4-C5-C6-C7 180°; C6-C7-C8-C9 -180°; C8-C9-C10-O11 -1°; C9-C10-O12-H22 180°	0.0
2	C1-C2-C4-C5 0°; C4-C5-C6-C7 180°; C6-C7-C8-C9 180°; C8-C9-C10-O11 0°; C9-C10-O12-H22 180°	0.4
3	C1-C2-C4-C5 -179°; C4-C5-C6-C7 -180°; C6-C7-C8-C9 180°; C8-C9-C10-O11 -178°; C9-C10-O12-H22 180°	6.5
4	C1-C2-C4-C5 0°; C4-C5-C6-C7 -180°; C6-C7-C8-C9 -180°; C8-C9-C10-O11 -180°; C9-C10-O12-H22 -180°	6.6
5	C1-C2-C4-C5 176°; C4-C5-C6-C7 -40°; C6-C7-C8-C9 169°; C8-C9-C10-O11 -2°; C9-C10-O12-H22 180°	13.7

## C=C[C@H](O/C=C/CC#N)C(N)=O

conformer	shape	relative energy (kJ/mol)
1	C1-C2-C3-O4 -133°; C2-C3-O4-C5 168°; C3-O4-C5-C6 3°; C5-C6-C7-C8 -2°; C2-C3-C10-N11 83°	0.0
2	C1-C2-C3-O4 1°; C2-C3-O4-C5 84°; C3-O4-C5-C6 -9°; C5-C6-C7-C8 -118°; C2-C3-C10-N11 120°	1.6
3	C1-C2-C3-O4 -133°; C2-C3-O4-C5 167°; C3-O4-C5-C6 5°; C5-C6-C7-C8 -113°; C2-C3-C10-N11 84°	3.0
4	C1-C2-C3-O4 0°; C2-C3-O4-C5 79°; C3-O4-C5-C6 -174°; C5-C6-C7-C8 -119°; C2-C3-C10-N11 117°	3.6
5	C1-C2-C3-O4 -127°; C2-C3-O4-C5 67°; C3-O4-C5-C6 -170°; C5-C6-C7-C8 -119°; C2-C3-C10-N11 106°	7.9

## O=C(Oc1nnc[nH]1)N1CCCSC1

conformer	shape	relative energy (kJ/mol)
1	O1-C2-O3-C4 1°; C2-O3-C4-N5 178°; O1-C2-N9-C10 169°; hydrogen bond N8-H···O1 2.02 Å	0.0
2	O1-C2-O3-C4 2°; C2-O3-C4-N5 178°; O1-C2-N9-C10 -11°; hydrogen bond N8-H···O1 2.02 Å	0.9
3	O1-C2-O3-C4 -2°; C2-O3-C4-N5 -177°; O1-C2-N9-C10 -10°; hydrogen bond N8-H···O1 2.02 Å	0.9
4	O1-C2-O3-C4 -1°; C2-O3-C4-N5 180°; O1-C2-N9-C10 176°; hydrogen bond N8-H···O1 2.01 Å	18.5